**Conformers of OCC[C@H]1O[C@H]1[SiH3], computed (gas phase, atoms numbered as in the SMILES, hydrogens last, ±0.4 kJ/mol)**

conformer,shape,energy above the lowest (kJ/mol)
1,H8-O1-C2-C3 45°; O1-C2-C3-C4 -72°; C2-C3-C4-O5 62°; hydrogen bond O1-H···O5 2.09 Å,0.00
2,H8-O1-C2-C3 -179°; O1-C2-C3-C4 65°; C2-C3-C4-O5 -158°,2.33
3,H8-O1-C2-C3 -174°; O1-C2-C3-C4 65°; C2-C3-C4-O5 78°,3.51
4,H8-O1-C2-C3 179°; O1-C2-C3-C4 -61°; C2-C3-C4-O5 -156°,5.43
5,H8-O1-C2-C3 -84°; O1-C2-C3-C4 60°; C2-C3-C4-O5 66°,5.51